Bonds broken and formed, computed (isolated molecules, 298.15 K, bond dissociation enthalpies in kcal/mol, ±0.6 kcal/mol):

CN(C)C1CCC(=O)C(c2ccccc2)C1 + methane, C → CC1CCC(=O)C(c2ccccc2)C1 + dimethylamine, CNC; broken C-N in CN(C)C1CCC(=O)C(c2ccccc2)C1 78.6, C-H in methane, C 104.7; formed C-C in CC1CCC(=O)C(c2ccccc2)C1 89.5, N-H in dimethylamine, CNC 93.8; ΔH 183.3 - 183.3 = 0.0 kcal/mol